# Enthalpies of homolysis (computed, isolated molecules, 298.15 K, machine-learned potential, ±0.5 kcal/mol)

## CSC1CCC(S)CC1

| bond | radicals formed | enthalpy of homolysis (kcal/mol) |
| --- | --- | --- |
| C-H | CSC1C[CH]C(S)CC1 + [H] (hydrogen atom) | 98.5 |
| C-H | CSC1[CH]CC(S)CC1 + [H] (hydrogen atom) | 97.8 |
| C-H | [CH2]SC1CCC(S)CC1 + [H] (hydrogen atom) | 93.2 |
| C-H | CSC1CC[C](S)CC1 + [H] (hydrogen atom) | 93.1 |
| C-H | CS[C]1CCC(S)CC1 + [H] (hydrogen atom) | 92.3 |
| S-H | CSC1CCC([S])CC1 + [H] (hydrogen atom) | 87.6 |
| C-S | CSC1CC[CH]CC1 + [SH] (sulfanyl radical) | 74.8 |
| C-S | [CH3] (methyl radical) + [S]C1CCC(S)CC1 | 73.6 |
| C-S | C[S] + SC1CC[CH]CC1 | 72.4 |

## ClC1CCC(C2CC2)CC1

| bond | radicals formed | enthalpy of homolysis (kcal/mol) |
| --- | --- | --- |
| C-H | ClC1CCC(C2[CH]C2)CC1 + [H] (hydrogen atom) | 108.9 |
| C-H | ClC1CCC([C]2CC2)CC1 + [H] (hydrogen atom) | 106.5 |
| C-H | ClC1C[CH]C(C2CC2)CC1 + [H] (hydrogen atom) | 99.3 |
| C-C | ClC1CC[CH]CC1 + [CH]1CC1 | 98.6 |
| C-H | ClC1[CH]CC(C2CC2)CC1 + [H] (hydrogen atom) | 98.2 |
| C-H | Cl[C]1CCC(C2CC2)CC1 + [H] (hydrogen atom) | 96.6 |
| C-H | ClC1CC[C](C2CC2)CC1 + [H] (hydrogen atom) | 96.5 |
| C-Cl | [Cl] (chlorine atom) + [CH]1CCC(C2CC2)CC1 | 86.4 |

## ClC1CCC(Cc2ccccc2)CC1

| bond | radicals formed | enthalpy of homolysis (kcal/mol) |
| --- | --- | --- |
| C-H | ClC1CCC(Cc2cc[c]cc2)CC1 + [H] (hydrogen atom) | 112.9 |
| C-H | ClC1CCC(Cc2c[c]ccc2)CC1 + [H] (hydrogen atom) | 112.5 |
| C-H | ClC1CCC(Cc2[c]cccc2)CC1 + [H] (hydrogen atom) | 112.4 |
| C-C | [CH2]C1CCC(Cl)CC1 + [c]1ccccc1 (phenyl radical) | 103.4 |
| C-H | ClC1C[CH]C(Cc2ccccc2)CC1 + [H] (hydrogen atom) | 99.4 |
| C-H | ClC1[CH]CC(Cc2ccccc2)CC1 + [H] (hydrogen atom) | 99.2 |
| C-H | ClC1CC[C](Cc2ccccc2)CC1 + [H] (hydrogen atom) | 97.6 |
| C-H | Cl[C]1CCC(Cc2ccccc2)CC1 + [H] (hydrogen atom) | 96.6 |
| C-H | ClC1CCC([CH]c2ccccc2)CC1 + [H] (hydrogen atom) | 89.1 |
| C-Cl | [Cl] (chlorine atom) + [CH]1CCC(Cc2ccccc2)CC1 | 86.4 |
| C-C | ClC1CC[CH]CC1 + [CH2]c1ccccc1 (benzyl radical) | 77.7 |

## FC(F)(F)C1CCC(C2CC2)CC1

| bond | radicals formed | enthalpy of homolysis (kcal/mol) |
| --- | --- | --- |
| C-F | [F] (fluorine atom) + F[C](F)C1CCC(C2CC2)CC1 | 127.9 |
| C-H | FC(F)(F)C1CCC(C2[CH]C2)CC1 + [H] (hydrogen atom) | 108.9 |
| C-H | FC(F)(F)C1CCC([C]2CC2)CC1 + [H] (hydrogen atom) | 106.5 |
| C-C | F[C](F)F + [CH]1CCC(C2CC2)CC1 | 101.3 |
| C-H | FC(F)(F)C1[CH]CC(C2CC2)CC1 + [H] (hydrogen atom) | 99.9 |
| C-H | FC(F)(F)[C]1CCC(C2CC2)CC1 + [H] (hydrogen atom) | 99.7 |
| C-H | FC(F)(F)C1C[CH]C(C2CC2)CC1 + [H] (hydrogen atom) | 99.5 |
| C-C | FC(F)(F)C1CC[CH]CC1 + [CH]1CC1 | 98.6 |
| C-H | FC(F)(F)C1CC[C](C2CC2)CC1 + [H] (hydrogen atom) | 96.5 |

## FC(F)(F)C1CCC(Cc2ccccc2)CC1

| bond | radicals formed | enthalpy of homolysis (kcal/mol) |
| --- | --- | --- |
| C-F | [F] (fluorine atom) + F[C](F)C1CCC(Cc2ccccc2)CC1 | 127.9 |
| C-H | FC(F)(F)C1CCC(Cc2cc[c]cc2)CC1 + [H] (hydrogen atom) | 112.9 |
| C-H | FC(F)(F)C1CCC(Cc2c[c]ccc2)CC1 + [H] (hydrogen atom) | 112.5 |
| C-H | FC(F)(F)C1CCC(Cc2[c]cccc2)CC1 + [H] (hydrogen atom) | 112.4 |
| C-C | [CH2]C1CCC(C(F)(F)F)CC1 + [c]1ccccc1 (phenyl radical) | 103.4 |
| C-C | F[C](F)F + [CH]1CCC(Cc2ccccc2)CC1 | 101.2 |
| C-H | FC(F)(F)C1[CH]CC(Cc2ccccc2)CC1 + [H] (hydrogen atom) | 99.9 |
| C-H | FC(F)(F)[C]1CCC(Cc2ccccc2)CC1 + [H] (hydrogen atom) | 99.7 |
| C-H | FC(F)(F)C1C[CH]C(Cc2ccccc2)CC1 + [H] (hydrogen atom) | 99.6 |
| C-H | FC(F)(F)C1CC[C](Cc2ccccc2)CC1 + [H] (hydrogen atom) | 97.6 |
| C-H | FC(F)(F)C1CCC([CH]c2ccccc2)CC1 + [H] (hydrogen atom) | 88.6 |
| C-C | FC(F)(F)C1CC[CH]CC1 + [CH2]c1ccccc1 (benzyl radical) | 77.7 |

## FC(F)(F)C1CCC(c2ccccc2)CC1

| bond | radicals formed | enthalpy of homolysis (kcal/mol) |
| --- | --- | --- |
| C-F | [F] (fluorine atom) + F[C](F)C1CCC(c2ccccc2)CC1 | 127.8 |
| C-H | FC(F)(F)C1CCC(c2cc[c]cc2)CC1 + [H] (hydrogen atom) | 113.0 |
| C-H | FC(F)(F)C1CCC(c2c[c]ccc2)CC1 + [H] (hydrogen atom) | 112.5 |
| C-H | FC(F)(F)C1CCC(c2[c]cccc2)CC1 + [H] (hydrogen atom) | 111.8 |
| C-C | FC(F)(F)C1CC[CH]CC1 + [c]1ccccc1 (phenyl radical) | 102.1 |
| C-C | F[C](F)F + [CH]1CCC(c2ccccc2)CC1 | 101.1 |
| C-H | FC(F)(F)C1[CH]CC(c2ccccc2)CC1 + [H] (hydrogen atom) | 99.9 |
| C-H | FC(F)(F)[C]1CCC(c2ccccc2)CC1 + [H] (hydrogen atom) | 99.7 |
| C-H | FC(F)(F)C1C[CH]C(c2ccccc2)CC1 + [H] (hydrogen atom) | 99.2 |
| C-H | FC(F)(F)C1CC[C](c2ccccc2)CC1 + [H] (hydrogen atom) | 88.9 |

## FC1CCC(C(F)(F)F)CC1

| bond | radicals formed | enthalpy of homolysis (kcal/mol) |
| --- | --- | --- |
| C-F | F[C](F)C1CCC(F)CC1 + [F] (fluorine atom) | 127.7 |
| C-F | [F] (fluorine atom) + FC(F)(F)C1CC[CH]CC1 | 115.2 |
| C-H | FC1[CH]CC(C(F)(F)F)CC1 + [H] (hydrogen atom) | 100.8 |
| C-C | FC1CC[CH]CC1 + F[C](F)F | 100.8 |
| C-H | FC1C[CH]C(C(F)(F)F)CC1 + [H] (hydrogen atom) | 100.1 |
| C-H | FC1CC[C](C(F)(F)F)CC1 + [H] (hydrogen atom) | 99.6 |
| C-H | F[C]1CCC(C(F)(F)F)CC1 + [H] (hydrogen atom) | 98.6 |

## FC1CCC(F)CC1

| bond | radicals formed | enthalpy of homolysis (kcal/mol) |
| --- | --- | --- |
| C-F | [F] (fluorine atom) + FC1CC[CH]CC1 | 115.9 |
| C-H | FC1[CH]CC(F)CC1 + [H] (hydrogen atom) | 100.7 |
| C-H | F[C]1CCC(F)CC1 + [H] (hydrogen atom) | 99.1 |